**Conformers, calculated (isolated molecules, atoms numbered as in the SMILES, hydrogens last, ±0.004 eV)**

CCNNc1cncc(S(N)(=O)=O)c1C[C@@H]1CCC[C@@H]1/C=N\O:

conformer: shape | ΔE (eV)
1: C1-C2-N3-N4 -173°; C2-N3-N4-C5 86°; N3-N4-C5-C6 -13°; C8-C9-S10-N11 -3°; C9-S10-N11-H33 120°; hydrogen bond N4-H···O23 2.07 Å | 0.000
2: C1-C2-N3-N4 -172°; C2-N3-N4-C5 89°; N3-N4-C5-C6 -15°; C8-C9-S10-N11 -125°; C9-S10-N11-H33 -119° | 0.068
3: C1-C2-N3-N4 177°; C2-N3-N4-C5 -50°; N3-N4-C5-C6 -38°; C8-C9-S10-N11 -5°; C9-S10-N11-H33 117°; hydrogen bond N4-H···O23 2.13 Å | 0.160
4: C1-C2-N3-N4 -73°; C2-N3-N4-C5 -89°; N3-N4-C5-C6 13°; C8-C9-S10-N11 -6°; C9-S10-N11-H33 117° | 0.164
5: C1-C2-N3-N4 -74°; C2-N3-N4-C5 175°; N3-N4-C5-C6 111°; C8-C9-S10-N11 -118°; C9-S10-N11-H33 98° | 0.164

CCNNc1noc(S(C)(=O)=O)n1:

1: C1-C2-N3-N4 173°; C2-N3-N4-C5 -87°; N3-N4-C5-N6 13°; O7-C8-S9-C10 178° | 0.000
2: C1-C2-N3-N4 -73°; C2-N3-N4-C5 -88°; N3-N4-C5-N6 14°; O7-C8-S9-C10 175° | 0.004
3: C1-C2-N3-N4 -59°; C2-N3-N4-C5 105°; N3-N4-C5-N6 -17°; O7-C8-S9-C10 -172° | 0.039